## Geometry (computed, gas phase, Å, at the energy minimum)

40
C11H19N5O4S
O 3.0636 0.7400 3.8814
H 0.9010 2.6055 0.6527
H -3.2573 -2.6334 -0.5728
H 1.0076 -0.3867 -4.8838
H 2.8267 1.2287 1.0698
C 0.8048 -0.0274 -3.8769
C -1.6228 -0.6996 -4.3052
O 1.4127 2.5811 3.6003
C 0.0249 1.3507 -0.8468
H -1.6707 -0.8728 -5.3652
S 1.7095 1.1779 3.7071
H -0.3203 0.7275 4.8112
C 0.7232 0.4852 4.9949
H 0.7714 1.5252 -1.6226
O 1.0665 -0.9917 2.4040
N -3.4649 -0.8129 -1.3274
H -3.9061 -2.6341 -2.0714
C 2.0574 -1.5062 1.4590
C -2.4886 -0.6207 -2.2977
N 2.0662 -0.6157 0.3322
N -0.5008 -0.0084 -0.9732
N -3.9242 -2.1653 -1.1716
H 1.2482 -0.8057 -0.2434
H 1.7603 -2.5130 1.1843
H -1.1157 -0.1832 -0.1842
N -0.1211 0.9844 1.6418
C -1.1812 -0.2693 -2.1724
H -4.2792 -0.2375 -1.4814
H -0.5676 1.6803 2.2254
C 0.6696 1.5494 0.5097
H 3.0220 -1.5041 1.9653
O -2.7747 -0.9054 -3.6132
H 1.0241 1.0404 -3.8551
C 1.8876 0.6977 0.9409
H -0.7669 2.0991 -0.9785
C 1.0779 0.3842 2.2200
H 0.8841 -0.5875 5.0138
H 1.4963 -0.5201 -3.1929
H 1.0652 0.9538 5.9149
C -0.6087 -0.3104 -3.4930
SMILES: Cc1coc(NN)c1NC[C@H]1N[C@@]2(S(C)(=O)=O)OCN[C@@H]12